Calculated positions (Å), relaxed molecules. Atoms in no particular order

C1: at (-0.262, -0.313, -0.210)
H2: at (-0.726, 0.195, -2.919)
H3: at (2.720, 1.081, 0.663)
H4: at (-0.988, 1.166, 2.773)
N5: at (-1.775, -2.039, -1.059)
C6: at (1.681, 0.798, 0.706)
H7: at (0.538, -1.026, -2.835)
C8: at (-0.537, -0.863, -2.707)
C9: at (-1.009, 0.092, 0.899)
C10: at (0.913, 1.172, 1.797)
O11: at (2.724, 2.236, 2.745)
H12: at (-1.811, -2.236, -3.033)
H13: at (-2.058, -0.164, 0.961)
C14: at (-0.427, 0.839, 1.912)
H15: at (-1.961, -2.171, -0.068)
O16: at (0.842, 2.273, 3.819)
C17: at (1.081, 0.059, -0.304)
O18: at (-1.251, -1.676, -3.590)
N19: at (1.542, 1.955, 2.870)
C20: at (-0.907, -1.131, -1.270)
H21: at (1.673, -0.247, -1.153)

Bonds of each atom but hydrogen, with their lengths:
C1: C9 1.397, C17 1.397, C20 1.486
N5: H15 1.017, C20 1.274
C6: H3 1.078, C10 1.386, C17 1.388
C8: H2 1.095, H7 1.095, O18 1.397, C20 1.508
C9: C1 1.397, H13 1.082, C14 1.387
C10: C6 1.386, C14 1.386, N19 1.470
O11: N19 1.221
C14: H4 1.078, C9 1.387, C10 1.386
O16: N19 1.221
C17: C1 1.397, C6 1.388, H21 1.079
O18: C8 1.397, H12 0.968
N19: C10 1.470, O11 1.221, O16 1.221
C20: C1 1.486, N5 1.274, C8 1.508

Double bonds: N5=C20, O16=N19
Aromatic bonds: C1:C9, C1:C17, C6:C10, C6:C17, C9:C14, C10:C14

SMILES: N=C(CO)c1ccc([N+](=O)[O-])cc1

Atoms in the order of the SMILES: N5, C20, C8, O18, C1, C17, C6, C10, N19, O16, O11, C14, C9


C1: at (-0.303, 0.831, -0.339)
C2: at (1.260, -1.064, -2.347)
C3: at (-1.246, 1.784, 4.239)
C4: at (-1.532, -0.772, 0.945)
H5: at (-0.801, 0.860, 4.610)
C6: at (-0.807, 1.275, 1.974)
O7: at (4.346, -0.880, -4.108)
C8: at (-1.032, -1.332, -1.408)
C9: at (3.498, -0.745, -3.250)
H10: at (1.600, -0.530, -1.467)
H11: at (1.862, -1.778, -4.262)
C12: at (-0.236, 1.665, 0.761)
C13: at (2.133, -1.252, -3.355)
H14: at (-2.327, 1.662, 4.162)
C15: at (-0.093, -1.577, -2.346)
H16: at (-1.931, -0.267, 2.984)
H17: at (0.111, 1.165, -1.281)
C18: at (-0.936, -0.418, -0.265)
H19: at (-2.048, -1.721, 1.022)
H20: at (3.727, -0.211, -2.310)
H21: at (-0.348, -2.252, -3.154)
H22: at (0.241, 2.633, 0.701)
H23: at (-1.966, -1.877, -1.490)
O24: at (-0.684, 2.158, 2.996)
C25: at (-1.465, 0.051, 2.064)
H26: at (-1.022, 2.595, 4.924)

Bonds of each atom but hydrogen, with their lengths:
C1: C12 1.382, H17 1.082, C18 1.402
C2: H10 1.084, C13 1.347, C15 1.447
C3: H5 1.091, H14 1.091, O24 1.414, H26 1.085
C4: C18 1.395, H19 1.083, C25 1.391
C6: C12 1.396, O24 1.356, C25 1.393
O7: C9 1.214
C8: C15 1.350, C18 1.467, H23 1.084
C9: O7 1.214, C13 1.460, H20 1.105
C12: C1 1.382, C6 1.396, H22 1.081
C13: C2 1.347, C9 1.460, H11 1.083
C15: C2 1.447, C8 1.350, H21 1.083
C18: C1 1.402, C4 1.395, C8 1.467
O24: C3 1.414, C6 1.356
C25: C4 1.391, C6 1.393, H16 1.079

Double bonds: C2=C13, O7=C9, C8=C15
Aromatic bonds: C1:C12, C1:C18, C4:C18, C4:C25, C6:C12, C6:C25

SMILES: COc1ccc(/C=C\C=C\C=O)cc1

Atoms in the order of the SMILES: C3, O24, C6, C12, C1, C18, C8, C15, C2, C13, C9, O7, C4, C25


C1: at (-0.130, -0.996, 1.128)
F2: at (0.040, 1.076, 2.944)
C3: at (0.680, 1.434, -1.596)
H4: at (0.474, 3.396, -2.605)
C5: at (-0.591, -2.062, -0.652)
C6: at (-0.395, -2.466, 0.827)
F7: at (1.600, 1.209, 1.479)
H8: at (0.521, -3.039, 0.962)
H9: at (-1.028, -0.453, 1.421)
H10: at (1.753, 1.314, -1.617)
C11: at (-1.359, 2.469, -1.951)
C12: at (1.132, 0.458, 2.482)
H13: at (-0.196, -2.724, -1.415)
C14: at (-0.152, 0.506, -1.035)
F15: at (2.038, 0.441, 3.443)
H16: at (1.280, -0.954, -0.502)
C17: at (-0.009, 2.561, -2.123)
H18: at (-2.120, 3.169, -2.252)
O19: at (0.893, -0.805, 2.109)
C20: at (0.215, -0.767, -0.364)
S21: at (-1.796, 1.017, -1.157)
H22: at (-1.214, -2.949, 1.352)
H23: at (-1.632, -1.835, -0.875)

Bonds of each atom but hydrogen, with their lengths:
C1: C6 1.524, H9 1.090, O19 1.430, C20 1.548
F2: C12 1.337
C3: H10 1.080, C14 1.367, C17 1.422
C5: C6 1.546, H13 1.085, C20 1.552, H23 1.089
C6: C1 1.524, C5 1.546, H8 1.089, H22 1.086
F7: C12 1.338
C11: C17 1.364, H18 1.077, S21 1.712
C12: F2 1.337, F7 1.338, F15 1.321, O19 1.338
C14: C3 1.367, C20 1.485, S21 1.726
F15: C12 1.321
C17: C3 1.422, H4 1.078, C11 1.364
O19: C1 1.430, C12 1.338
C20: C1 1.548, C5 1.552, C14 1.485, H16 1.090
S21: C11 1.712, C14 1.726

Aromatic bonds: C3:C14, C3:C17, C11:C17, C11:S21, C14:S21

SMILES: FC(F)(F)O[C@@H]1CC[C@H]1c1cccs1

Atoms in the order of the SMILES: F2, C12, F15, F7, O19, C1, C6, C5, C20, C14, C3, C17, C11, S21


O1: at (1.244, -2.028, 1.428)
C2: at (-0.349, -0.871, 0.118)
H3: at (2.556, 1.219, -2.911)
F4: at (2.833, 3.427, -1.611)
C5: at (-2.738, -1.623, 0.468)
C6: at (-1.824, -0.477, 0.129)
C7: at (0.622, 1.440, 0.427)
H8: at (1.492, -2.235, 2.338)
C9: at (2.079, 2.397, -1.195)
C10: at (0.110, -1.310, 1.491)
H11: at (-0.195, -1.708, -0.562)
H12: at (-1.994, 0.316, 0.855)
H13: at (-2.585, -2.039, 1.461)
C14: at (1.403, 2.509, 0.006)
F15: at (-4.030, -1.213, 0.376)
H16: at (1.490, 3.413, 0.590)
C17: at (0.523, 0.280, -0.342)
C18: at (1.223, 0.202, -1.542)
H19: at (0.091, 1.510, 1.368)
O20: at (-0.441, -1.040, 2.528)
F21: at (-2.574, -2.630, -0.438)
H22: at (1.159, -0.695, -2.143)
H23: at (-2.104, -0.109, -0.857)
C24: at (2.007, 1.264, -1.981)

Bonds of each atom but hydrogen, with their lengths:
O1: H8 0.966, C10 1.344
C2: C6 1.527, C10 1.513, H11 1.089, C17 1.516
F4: C9 1.343
C5: C6 1.505, H13 1.087, F15 1.359, F21 1.364
C6: C2 1.527, C5 1.505, H12 1.088, H23 1.089
C7: C14 1.389, C17 1.395, H19 1.083
C9: F4 1.343, C14 1.383, C24 1.381
C10: O1 1.344, C2 1.513, O20 1.205
C14: C7 1.389, C9 1.383, H16 1.080
F15: C5 1.359
C17: C2 1.516, C7 1.395, C18 1.391
C18: C17 1.391, H22 1.082, C24 1.391
O20: C10 1.205
F21: C5 1.364
C24: H3 1.081, C9 1.381, C18 1.391

Double bond: C10=O20
Aromatic bonds: C7:C14, C7:C17, C9:C14, C9:C24, C17:C18, C18:C24

SMILES: O=C(O)[C@@H](CC(F)F)c1ccc(F)cc1

Atoms in the order of the SMILES: O20, C10, O1, C2, C6, C5, F15, F21, C17, C18, C24, C9, F4, C14, C7